# Geometry and vibrations, computed (isolated molecules, Å, at the energy minimum)

## COC[P@@](c1cnoc1)[C@H](C=O)S(N)(=O)=O, C7H11N2O5PS

Harmonic vibrations (cm^-1): 25, 34, 49, 57, 62, 93, 112, 116, 143, 173, 197, 200, 222, 225, 268, 292, 314, 326, 364, 427, 443, 466, 489, 503, 581, 610, 619, 654, 705, 754, 828, 872, 875, 899, 909, 926, 928, 940, 982, 994, 1040, 1081, 1143, 1152, 1158, 1161, 1185, 1201, 1220, 1239, 1258, 1266, 1335, 1356, 1400, 1414, 1466, 1470, 1490, 1501, 1516, 1589, 1597, 1766, 2990, 2991, 3009, 3059, 3067, 3076, 3145, 3267, 3272, 3552, 3672
Zero-point energy: 122.6 kcal/mol
Entropy at 298.15 K (vibrations below 60 cm^-1 counted as 60): 569.3 J/(mol K)
Rotational constants (GHz): 0.658, 0.345, 0.262

27
COC[P@@](c1cnoc1)[C@H](C=O)S(N)(=O)=O
H 0.194 -1.424 -3.601
H 3.426 -1.088 1.124
H -0.319 -1.443 1.846
C -2.297 -0.014 2.411
H 1.857 2.406 -1.160
C -2.061 0.072 -1.818
H 0.154 1.341 0.291
C -0.882 -1.166 0.952
C -0.609 -0.924 -3.088
H -2.836 0.924 2.506
O 2.578 2.062 1.433
N -2.555 0.138 -3.024
S 2.118 0.717 1.299
C 1.649 1.330 -1.258
O -1.621 -0.499 -3.845
H 4.241 0.357 0.773
O 1.964 0.711 -2.242
N 3.375 -0.159 0.738
O -1.607 0.026 1.175
H -1.593 -0.118 3.239
H -3.008 -0.844 2.435
P 0.324 -1.022 -0.434
C 0.963 0.695 -0.062
H -2.608 0.499 -0.995
C -0.802 -0.605 -1.780
H -1.557 -1.993 0.698
O 1.510 0.021 2.387

## COCS(=O)(=O)[C@@H](OB(O)c1cnn[nH]1)[C@H]1C[C@@H](S(C)(=O)=O)C1, C10H18BN3O7S2

Harmonic vibrations (cm^-1): 21, 32, 44, 48, 52, 65, 76, 90, 92, 111, 125, 138, 162, 172, 182, 192, 201, 219, 234, 267, 280, 301, 311, 323, 325, 332, 363, 377, 402, 449, 501, 505, 516, 520, 541, 544, 618, 634, 650, 655, 718, 728, 735, 768, 793, 808, 825, 905, 907, 955, 960, 968, 969, 984, 989, 992, 1000, 1031, 1048, 1062, 1102, 1106, 1106, 1134, 1148, 1159, 1175, 1176, 1185, 1187, 1212, 1218, 1232, 1241, 1252, 1260, 1268, 1276, 1297, 1314, 1343, 1346, 1352, 1355, 1359, 1372, 1384, 1399, 1422, 1445, 1462, 1463, 1470, 1473, 1492, 1495, 1501, 1514, 1594, 3011, 3021, 3060, 3076, 3078, 3093, 3100, 3105, 3108, 3120, 3140, 3160, 3166, 3166, 3174, 3257, 3649, 3855
Zero-point energy: 197.9 kcal/mol
Entropy at 298.15 K (vibrations below 60 cm^-1 counted as 60): 685.1 J/(mol K)
Rotational constants (GHz): 0.316, 0.184, 0.170

41
COCS(=O)(=O)[C@@H](OB(O)c1cnn[nH]1)[C@H]1C[C@@H](S(C)(=O)=O)C1
C -0.430 2.304 -1.438
O 3.281 -0.505 1.792
C 2.479 -0.407 -1.968
N -0.102 3.070 -2.513
S 2.032 0.150 2.051
H 0.536 -3.099 1.740
C 0.544 -2.069 1.398
N -1.138 3.141 -3.306
O -2.337 0.032 0.159
H -3.008 2.362 -3.190
N -2.114 2.437 -2.735
H 2.651 0.575 4.285
O 1.399 -1.251 -1.581
H -1.171 -0.962 3.408
H 3.246 -0.526 -1.210
H 2.158 0.636 -2.002
C -0.875 -1.467 1.268
C -0.623 -0.611 2.538
H 1.181 -1.995 0.521
H 0.097 -0.072 -2.688
O -1.005 -3.028 -1.125
H -0.787 0.459 2.419
H -0.275 0.079 -0.102
O -4.043 1.276 -0.869
H -1.685 -2.187 1.355
H -4.594 0.636 -0.412
C -1.100 -0.618 0.041
O -2.296 -1.216 -2.252
H 2.870 1.976 3.199
C 0.285 -1.111 -2.403
H 2.867 -0.704 -2.944
S -1.157 -1.650 -1.486
C 2.208 1.162 3.486
H 1.235 -1.510 3.469
O 1.447 0.966 1.017
H 0.281 2.125 -0.648
C -1.737 1.872 -1.561
C 0.852 -1.077 2.547
H 1.234 1.552 3.768
B -2.723 1.000 -0.732
H 0.314 -1.747 -3.294

## COCS(=O)(=O)[C@@]1(C(=O)O)[C@@H](NB(O)O)[C@@H](F)SC[C@]1(N)C#N, C9H15BFN3O7S2

Harmonic vibrations (cm^-1): 24, 41, 57, 60, 71, 88, 103, 108, 110, 126, 134, 151, 171, 184, 198, 207, 236, 238, 245, 264, 276, 286, 301, 324, 338, 343, 357, 374, 394, 400, 412, 440, 445, 464, 485, 503, 509, 547, 586, 619, 625, 650, 657, 659, 685, 715, 757, 760, 769, 790, 840, 887, 896, 933, 937, 974, 982, 992, 1008, 1025, 1040, 1055, 1113, 1118, 1131, 1136, 1172, 1184, 1225, 1231, 1237, 1257, 1261, 1301, 1309, 1322, 1337, 1357, 1360, 1370, 1379, 1403, 1418, 1459, 1460, 1474, 1486, 1498, 1522, 1559, 1658, 1822, 2270, 3035, 3042, 3050, 3077, 3097, 3124, 3155, 3160, 3168, 3500, 3570, 3588, 3594, 3892, 3903
Zero-point energy: 175.3 kcal/mol
Entropy at 298.15 K (vibrations below 60 cm^-1 counted as 60): 680.3 J/(mol K)
Rotational constants (GHz): 0.308, 0.227, 0.178

38
COCS(=O)(=O)[C@@]1(C(=O)O)[C@@H](NB(O)O)[C@@H](F)SC[C@]1(N)C#N
H 0.067 1.218 3.299
H -3.971 -2.781 -2.411
H 1.168 0.643 -1.519
H -0.381 4.526 -0.336
O 1.509 -2.410 0.533
O -0.162 4.295 -1.238
H -1.343 -2.609 -0.107
N 0.622 2.169 -0.294
H -2.384 -2.015 -2.638
C 0.517 -0.132 1.853
H 0.296 -1.192 -1.931
C -2.091 -1.829 0.059
O 0.669 2.600 -2.647
H 0.430 3.247 -3.310
C -0.146 -1.292 2.501
H 3.094 -0.179 -0.260
H -2.508 -3.592 -1.806
O -3.216 -1.969 -0.727
O -1.210 -0.100 -1.750
H 2.453 -1.093 2.076
N -0.720 -2.128 3.060
H 1.994 -0.036 3.408
B 0.371 3.040 -1.387
C 1.990 -0.144 2.324
F 3.355 1.722 -0.812
C 0.977 -1.620 -0.196
H -1.076 1.139 2.114
S -1.339 -0.197 -0.315
C -2.990 -2.627 -1.974
O -2.092 0.792 0.395
C 1.192 0.872 -0.453
O 0.865 -1.859 -1.504
N -0.082 1.117 2.304
H 0.475 2.436 0.666
H -2.379 -1.790 1.105
S 2.955 1.232 1.678
C 2.673 0.809 -0.055
C 0.414 -0.264 0.296